Calculated conformers (gas phase, atoms numbered as in the SMILES, hydrogens last, machine-learned potential, ±0.1 kcal/mol):

**CC#CCN(C)/C=C/N**

conformer: shape, energy above the lowest (kcal/mol)
1: C3-C4-N5-C6 -64°; C4-N5-C7-C8 -139°; C7-C8-N9-H20 -14°, 0.00
2: C3-C4-N5-C6 -64°; C4-N5-C7-C8 -136°; C7-C8-N9-H20 11°, 0.17
3: C3-C4-N5-C6 -63°; C4-N5-C7-C8 -137°; C7-C8-N9-H20 11°, 0.20
4: C3-C4-N5-C6 -64°; C4-N5-C7-C8 4°; C7-C8-N9-H20 12°, 0.39
5: C3-C4-N5-C6 -64°; C4-N5-C7-C8 1°; C7-C8-N9-H20 -13°, 0.77

**CC#CCN(C)/C=C\N**

1: C3-C4-N5-C6 60°; C4-N5-C7-C8 -87°; C7-C8-N9-H20 -150°, 0.00
2: C3-C4-N5-C6 62°; C4-N5-C7-C8 -148°; C7-C8-N9-H20 22°, 0.00
3: C3-C4-N5-C6 61°; C4-N5-C7-C8 -84°; C7-C8-N9-H20 -23°, 0.01
4: C3-C4-N5-C6 65°; C4-N5-C7-C8 83°; C7-C8-N9-H20 22°, 0.32
5: C3-C4-N5-C6 -173°; C4-N5-C7-C8 -152°; C7-C8-N9-H20 150°, 1.21

**CC#CCN(C)/C=C\OC(F)(F)F**

1: C3-C4-N5-C6 -70°; C4-N5-C7-C8 14°; C7-C8-O9-C10 -142°; C8-O9-C10-F11 -62°, 0.00
2: C3-C4-N5-C6 66°; C4-N5-C7-C8 154°; C7-C8-O9-C10 -124°; C8-O9-C10-F11 -58°, 0.45
3: C3-C4-N5-C6 -66°; C4-N5-C7-C8 -155°; C7-C8-O9-C10 125°; C8-O9-C10-F11 177°, 0.47
4: C3-C4-N5-C6 -68°; C4-N5-C7-C8 -150°; C7-C8-O9-C10 -123°; C8-O9-C10-F11 -177°, 0.81
5: C3-C4-N5-C6 -68°; C4-N5-C7-C8 21°; C7-C8-O9-C10 158°; C8-O9-C10-F11 61°, 1.15

**CC#CCN(C)/C=C/c1ccc(C(F)(F)F)cc1**

1: C3-C4-N5-C6 -65°; C4-N5-C7-C8 -148°; C7-C8-C9-C10 -161°; C11-C12-C13-F14 -87°, 0.00
2: C3-C4-N5-C6 -65°; C4-N5-C7-C8 -148°; C7-C8-C9-C10 19°; C11-C12-C13-F14 -93°, 0.01
3: C3-C4-N5-C6 -64°; C4-N5-C7-C8 -150°; C7-C8-C9-C10 16°; C11-C12-C13-F14 167°, 0.02
4: C3-C4-N5-C6 -66°; C4-N5-C7-C8 -152°; C7-C8-C9-C10 167°; C11-C12-C13-F14 178°, 0.33
5: C3-C4-N5-C6 61°; C4-N5-C7-C8 -150°; C7-C8-C9-C10 13°; C11-C12-C13-F14 -73°, 0.98

**CC#CCN(C)/C=C\c1ccc(C(F)(F)F)cc1**

1: C3-C4-N5-C6 -73°; C4-N5-C7-C8 -52°; C7-C8-C9-C10 -23°; C11-C12-C13-F14 -170°, 0.00
2: C3-C4-N5-C6 -66°; C4-N5-C7-C8 174°; C7-C8-C9-C10 157°; C11-C12-C13-F14 -159°, 0.04
3: C3-C4-N5-C6 -63°; C4-N5-C7-C8 57°; C7-C8-C9-C10 -158°; C11-C12-C13-F14 -127°, 0.23
4: C3-C4-N5-C6 62°; C4-N5-C7-C8 -57°; C7-C8-C9-C10 -25°; C11-C12-C13-F14 -23°, 0.25
5: C3-C4-N5-C6 -71°; C4-N5-C7-C8 -143°; C7-C8-C9-C10 -139°; C11-C12-C13-F14 162°, 0.43

**CC#CCN(C)/C=C/c1ccc(C)cc1**

1: C3-C4-N5-C6 -66°; C4-N5-C7-C8 -147°; C7-C8-C9-C10 19°, 0.00
2: C3-C4-N5-C6 -63°; C4-N5-C7-C8 -147°; C7-C8-C9-C10 -160°, 0.03
3: C3-C4-N5-C6 69°; C4-N5-C7-C8 -5°; C7-C8-C9-C10 -157°, 0.31
4: C3-C4-N5-C6 67°; C4-N5-C7-C8 149°; C7-C8-C9-C10 -162°, 0.31